## Bonds broken and formed (calculated, isolated molecules, 298.15 K, bond dissociation enthalpies in kJ/mol, machine-learned potential, ±2 kJ/mol)

CC#CC(=N)CC(F)F + F -> CC#CC(=N)CF + FCF; broken C-C in CC#CC(=N)CC(F)F 357, F-H in F 570; formed C-F in CC#CC(=N)CF 425, C-H in FCF 425; ΔH 927 - 850 = 77 kJ/mol